## Reaction enthalpies from bond strengths (calculated, gas phase, 298.15 K, bond dissociation enthalpies in kcal/mol, ±0.6 kcal/mol)

COP(=O)(OC)OC(C)CC[N+](=O)[O-] + bromine (BrBr) -> COP(=O)(OC)OC(C)Br + O=[N+]([O-])CCBr
Broken: C-C in COP(=O)(OC)OC(C)CC[N+](=O)[O-] 93.3, Br-Br in bromine (BrBr) 46.0
Formed: C-Br in COP(=O)(OC)OC(C)Br 69.9, C-Br in O=[N+]([O-])CCBr 69.7
ΔH = 139.3 - 139.6 = -0.3 kcal/mol